Bonds broken and formed, calculated (gas phase, 298.15 K, bond dissociation enthalpies in kJ/mol, ±2 kJ/mol)

O=C1C=CC(=O)C(C(F)(F)F)=C1 + chloromethane, CCl -> CC(F)(F)F + O=C1C=CC(=O)C(Cl)=C1
Broken: C-C in O=C1C=CC(=O)C(C(F)(F)F)=C1 444.7, C-Cl in chloromethane, CCl 349.7
Formed: C-C in CC(F)(F)F 430.4, C-Cl in O=C1C=CC(=O)C(Cl)=C1 398.7
ΔH = 794.4 - 829.1 = -34.7 kJ/mol